Relaxed molecules: calculated positions (Å); atoms in the order of the SMILES, hydrogens last

C#CCCOC(=O)CCOC

Angles: C1–C2–C3 179°, C2–C3–C4 112°, C3–C4–O5 111°, C4–O5–C6 115°, O5–C6–O7 124°, O5–C6–C8 111°, O7–C6–C8 126°, C6–C8–C9 111°, C8–C9–O10 107°, C9–O10–C11 112°

C1: at (2.826, 0.819, 0.708)
C2: at (1.820, 0.806, 1.372)
C3: at (0.610, 0.765, 2.189)
C4: at (0.042, -0.641, 2.316)
O5: at (-0.358, -1.140, 1.036)
C6: at (-1.559, -0.710, 0.598)
O7: at (-2.313, -0.049, 1.262)
C8: at (-1.809, -1.168, -0.813)
C9: at (-0.687, -0.722, -1.728)
O10: at (-0.589, 0.680, -1.618)
C11: at (0.514, 1.181, -2.339)
H12: at (3.716, 0.837, 0.131)
H13: at (0.835, 1.137, 3.190)
H14: at (-0.151, 1.418, 1.764)
H15: at (-0.813, -0.639, 2.988)
H16: at (0.798, -1.337, 2.667)
H17: at (-2.758, -0.748, -1.133)
H18: at (-1.876, -2.257, -0.825)
H19: at (-0.906, -1.010, -2.763)
H20: at (0.256, -1.190, -1.431)
H21: at (1.450, 0.766, -1.956)
H22: at (0.427, 0.946, -3.404)
H23: at (0.522, 2.258, -2.208)

O=C(CC(F)(F)F)NCc1ccco1

Angles: O1–C2–C3 120°, O1–C2–N8 123°, C3–C2–N8 117°, C2–C3–C4 116°, C3–C4–F5 112°, C3–C4–F6 112°, C3–C4–F7 111°, F5–C4–F6 107°, F5–C4–F7 107°, F6–C4–F7 108°, C2–N8–C9 120°, N8–C9–C10 113°, C9–C10–C11 133°, C9–C10–O14 116°, C11–C10–O14 110°, C10–C11–C12 106°, C11–C12–C13 106°, C12–C13–O14 111°, C10–O14–C13 107°

O1: at (-0.872, 1.712, 0.960)
C2: at (-1.242, 0.777, 0.273)
C3: at (-2.306, 0.990, -0.796)
C4: at (-3.351, -0.084, -0.925)
F5: at (-2.837, -1.245, -1.381)
F6: at (-3.948, -0.352, 0.237)
F7: at (-4.300, 0.281, -1.790)
N8: at (-0.731, -0.471, 0.387)
C9: at (0.370, -0.727, 1.303)
C10: at (1.701, -0.435, 0.709)
C11: at (2.533, 0.633, 0.774)
C12: at (3.648, 0.324, -0.071)
C13: at (3.400, -0.903, -0.584)
O14: at (2.215, -1.387, -0.123)
H15: at (-1.825, 1.100, -1.767)
H16: at (-2.811, 1.920, -0.555)
H17: at (-1.003, -1.183, -0.265)
H18: at (0.319, -1.769, 1.611)
H19: at (0.226, -0.093, 2.174)
H20: at (2.358, 1.528, 1.343)
H21: at (4.514, 0.932, -0.263)
H22: at (3.942, -1.548, -1.251)